**Calculated geometry (gas phase, Å, at the energy minimum)**

44
C16H22F2O2S2
C -3.1596 -3.4227 -2.5069
H 2.7991 3.4629 -1.2843
C 0.1766 0.3285 1.5924
H 2.6660 5.0902 -0.6064
C -3.9620 -1.4990 -3.7051
S 0.6103 -1.3892 1.8650
H 3.6481 0.2160 1.4543
H -3.0685 -4.4955 -2.4085
H -2.1949 -0.7386 0.3546
C -3.8470 -2.8788 -3.5882
C -2.5912 -2.5909 -1.5493
H 0.7454 2.1154 2.6651
S 1.9426 3.5316 0.9789
F 4.0800 1.8996 2.4250
H -2.5192 0.6727 -0.6529
H -0.0811 -1.1440 -0.9281
O 1.9852 -1.5804 1.4851
H 1.2196 -0.9447 4.1275
H 4.0269 4.0482 -0.1390
H 1.8268 0.7822 2.9880
F 4.3973 1.6376 0.2791
H -0.5179 -1.3631 3.9388
C 2.1558 1.7266 1.0407
H 2.1455 0.0805 -0.3696
H -4.2904 -3.5259 -4.3317
H 0.7316 -2.6259 3.7977
C -2.7027 -1.2033 -1.6579
C 3.5842 1.2954 1.3160
O -0.4032 -2.2338 1.2986
H -0.4105 0.2808 -1.8938
C 0.4986 -1.5780 3.6214
H -0.8007 0.4380 2.0645
H -0.3701 1.7074 0.1112
H 1.7284 1.6259 -1.1090
C -2.0472 -0.3133 -0.6387
C -0.5493 -0.1595 -0.9028
C 0.1488 0.7419 0.1039
C 1.6147 1.0214 -0.2120
H -4.4960 -1.0679 -4.5406
C 2.9742 4.0679 -0.3984
H -3.4868 0.4062 -2.8371
H -2.0540 -3.0121 -0.7085
C 1.2382 1.2586 2.2057
C -3.3916 -0.6688 -2.7446

Structure: CS[C@]1(C(F)F)C[C@@H](CCc2ccccc2)[C@@H](S(C)(=O)=O)C1

34
C9H12F2N4O3S4
H 1.5455 -0.4482 1.0346
C 3.1466 -2.2391 1.6356
H -0.4103 3.6568 -0.4766
C 0.4746 3.0678 -0.2553
O -3.1691 -0.9451 -1.6058
S 0.1196 -0.5352 -1.6102
C -1.2384 -0.5680 0.7366
N 5.2823 -2.5073 2.7241
N 3.6137 -1.0731 2.0115
H -1.6144 -0.9262 -3.7980
C -1.3084 0.8577 0.1779
C -1.1498 0.7168 -1.3485
C -2.6155 1.5312 0.5988
H -1.0715 -0.5590 1.8122
F -2.6132 2.8344 0.2305
S 4.1892 -3.5230 2.0359
C -0.1051 -1.3287 0.0386
H 0.9303 2.6753 -1.1621
O -3.4786 1.4238 -2.3095
H -3.5002 1.0567 0.1788
H -0.3704 -2.3693 -0.1231
H -0.8554 1.6530 -1.8197
N -2.2338 -0.1328 -3.7264
H -2.1819 -1.0712 0.5329
S -2.6775 0.2474 -2.2149
H 5.3816 -0.4501 3.0055
F -2.7219 1.4916 1.9487
C 1.8537 -2.4601 0.9303
S 0.1034 1.7554 0.9197
N 1.1304 -1.3301 0.7663
H 1.2016 3.6988 0.2517
H -1.9970 0.6578 -4.3053
C 4.8156 -1.2822 2.6167
O 1.5243 -3.5760 0.5684

Structure: CS[C@]1(C(F)F)C[C@H](NC(=O)c2ncns2)S[C@H]1S(N)(=O)=O